Calculated positions (Å), relaxed molecules. Atoms in no particular order

30
C11H14N2O3
H 1.222 1.622 0.945
H 0.792 -0.881 2.519
O -0.547 -2.459 0.627
H 2.241 -1.003 1.506
C 0.050 2.288 -1.419
H 0.752 -3.223 2.016
H -0.198 3.227 -3.329
C -0.550 1.913 -0.215
C 0.419 -0.306 0.469
H -3.679 3.080 -0.842
C 0.238 1.165 0.827
N 2.691 -3.810 0.492
H 1.065 -3.650 -0.580
O 3.112 -4.651 -0.282
C -2.026 3.225 -2.203
H 1.099 2.072 -1.579
C -2.634 2.857 -1.009
H -1.358 -1.028 -0.611
C 0.746 -2.539 1.169
H -1.600 -0.750 1.125
N 1.584 -3.096 0.088
H -2.377 1.929 0.908
C -0.885 -1.083 0.366
H -2.594 3.734 -2.969
C 1.162 -1.125 1.520
H -0.269 1.236 1.793
H 0.951 -0.383 -0.482
O 3.174 -3.507 1.572
C -1.898 2.206 -0.023
C -0.679 2.939 -2.405

Bonds of each atom but hydrogen, with their lengths:
O3: C19 1.404, C23 1.441
C5: C8 1.397, H16 1.083, C30 1.388
C8: C5 1.397, C11 1.505, C29 1.393
C9: C11 1.525, C23 1.521, C25 1.526, H27 1.092
C11: H1 1.091, C8 1.505, C9 1.525, H26 1.093
N12: O14 1.218, N21 1.378, O28 1.221
O14: N12 1.218
C15: C17 1.390, H24 1.081, C30 1.392
C17: H10 1.082, C15 1.390, C29 1.392
C19: O3 1.404, H6 1.089, N21 1.477, C25 1.515
N21: N12 1.378, H13 1.011, C19 1.477
C23: O3 1.441, C9 1.521, H18 1.087, H20 1.095
C25: H2 1.093, H4 1.086, C9 1.526, C19 1.515
O28: N12 1.221
C29: C8 1.393, C17 1.392, H22 1.083
C30: C5 1.388, H7 1.081, C15 1.392

Double bond: N12=O28
Aromatic bonds: C5:C8, C5:C30, C8:C29, C15:C17, C15:C30, C17:C29

SMILES: O=[N+]([O-])N[C@H]1C[C@H](Cc2ccccc2)CO1

Atoms in the order of the SMILES: O28, N12, O14, N21, C19, C25, C9, C11, C8, C5, C30, C15, C17, C29, C23, O3


22
C7H12O3
H -3.399 1.395 -1.591
H 1.803 1.033 1.724
H -1.026 -0.298 0.790
H 1.217 -2.018 1.724
O 2.841 -0.737 1.221
C 1.733 -1.126 2.051
H -0.589 1.402 0.892
H 1.336 0.940 -0.683
H 1.786 -1.943 -2.276
H -1.360 -0.050 -1.677
C 0.881 0.169 -0.060
O 1.770 -1.061 -1.885
C -0.574 0.528 0.237
C 0.965 -1.138 -0.812
C -1.387 0.819 -1.017
C 1.672 0.077 1.226
C -2.832 1.167 -0.691
H -0.921 1.642 -1.565
O 0.381 -2.147 -0.506
H -3.323 0.335 -0.185
H -2.883 2.034 -0.033
H 1.910 -1.022 3.113

Bonds of each atom but hydrogen, with their lengths:
O5: C6 1.438, C16 1.424
C6: H4 1.081, O5 1.438, C16 1.460, H22 1.082
C11: H8 1.091, C13 1.528, C14 1.510, C16 1.513
O12: H9 0.965, C14 1.344
C13: H3 1.092, H7 1.092, C11 1.528, C15 1.523
C14: C11 1.510, O12 1.344, O19 1.205
C15: H10 1.092, C13 1.523, C17 1.522, H18 1.093
C16: H2 1.086, O5 1.424, C6 1.460, C11 1.513
C17: H1 1.088, C15 1.522, H20 1.091, H21 1.090
O19: C14 1.205

Double bond: C14=O19

SMILES: CCC[C@H](C(=O)O)[C@H]1CO1

Atoms in the order of the SMILES: C17, C15, C13, C11, C14, O19, O12, C16, C6, O5


22
C5H10N2O4S
H 1.665 2.143 -2.126
H 0.808 0.295 -3.359
C 0.200 -0.133 2.578
H -0.267 -1.495 -2.476
H 1.972 -0.353 -2.215
H -2.983 -1.076 0.854
O 2.527 1.815 0.239
C 1.496 1.402 -0.186
H -2.500 0.441 1.656
H -0.015 1.872 -1.607
S -0.970 -1.321 1.915
C -2.164 -0.380 1.027
O -1.597 -1.879 3.073
H 0.351 -0.209 3.647
O 0.558 0.732 0.593
H 0.140 -1.191 -0.939
C 0.996 1.465 -1.601
N -0.103 -0.747 -1.816
N 0.898 0.722 1.949
C 0.980 0.103 -2.301
H -1.733 -0.042 0.090
O -0.263 -2.164 0.997

Bonds of each atom but hydrogen, with their lengths:
C3: S11 1.794, H14 1.082, N19 1.270
O7: C8 1.189
C8: O7 1.189, O15 1.391, C17 1.502
S11: C3 1.794, C12 1.761, O13 1.430, O22 1.433
C12: H6 1.089, H9 1.087, S11 1.761, H21 1.085
O13: S11 1.430
O15: C8 1.391, N19 1.398
C17: H1 1.088, C8 1.502, H10 1.090, C20 1.531
N18: H4 1.011, H16 1.013, C20 1.460
N19: C3 1.270, O15 1.398
C20: H2 1.089, H5 1.095, C17 1.531, N18 1.460
O22: S11 1.433

Double bonds: C3=N19, O7=C8, S11=O13, S11=O22

SMILES: CS(=O)(=O)/C=N\OC(=O)CCN

Atoms in the order of the SMILES: C12, S11, O13, O22, C3, N19, O15, C8, O7, C17, C20, N18


16
C5H6ClF3O
F -1.693 -0.220 2.423
H -1.061 1.184 -0.458
O 1.197 0.492 -1.819
H 0.274 -1.403 -1.654
Cl -2.321 -0.790 -0.516
C -1.115 0.310 0.188
H 2.696 -0.977 -2.158
F -0.756 1.683 2.041
C 0.804 -0.661 -1.070
H 2.854 -0.028 -0.593
C 2.211 -0.415 -1.372
H 0.158 -1.275 0.878
H 0.922 0.321 0.806
C 0.245 -0.361 0.289
C -1.611 0.779 1.544
F -2.804 1.359 1.469

Bonds of each atom but hydrogen, with their lengths:
F1: C15 1.333
O3: C9 1.430, C11 1.432
Cl5: C6 1.778
C6: H2 1.088, Cl5 1.778, C14 1.520, C15 1.518
F8: C15 1.340
C9: O3 1.430, H4 1.083, C11 1.460, C14 1.500
C11: O3 1.432, H7 1.081, C9 1.460, H10 1.082
C14: C6 1.520, C9 1.500, H12 1.091, H13 1.091
C15: F1 1.333, C6 1.518, F8 1.340, F16 1.329
F16: C15 1.329

SMILES: FC(F)(F)[C@H](Cl)C[C@@H]1CO1

Atoms in the order of the SMILES: F8, C15, F1, F16, C6, Cl5, C14, C9, C11, O3


31
C12H18O
C -1.026 -0.378 1.824
H -0.236 -0.056 3.924
H 3.190 -0.549 -0.654
C -0.089 -1.387 1.125
H 1.577 -0.587 2.282
C 0.806 -1.352 2.382
H -0.731 0.644 1.581
H 0.011 1.567 -3.239
H -0.808 3.685 -2.279
C -0.389 1.030 -2.385
C -1.215 3.143 -1.433
C -0.194 -0.458 -2.394
H 0.922 0.001 -0.151
C -0.411 -0.819 3.169
H -0.839 -0.907 -3.151
H -0.580 -2.358 1.031
H 1.348 -3.004 -0.679
O -0.525 -1.078 -1.170
C -1.856 3.811 -0.466
C 0.526 -1.022 -0.205
H -1.434 1.153 -0.580
C 2.898 -1.587 -0.752
C 1.633 -1.962 -0.571
H -2.098 -0.488 1.677
H 1.270 -2.281 2.705
H -1.982 4.882 -0.506
H 3.672 -2.301 -0.994
H -0.980 -1.636 3.613
H 0.839 -0.693 -2.676
H -2.271 3.290 0.388
C -1.027 1.702 -1.421

Bonds of each atom but hydrogen, with their lengths:
C1: C4 1.544, H7 1.091, C14 1.543, H24 1.088
C4: C1 1.544, C6 1.543, H16 1.092, C20 1.510
C6: C4 1.543, H5 1.091, C14 1.544, H25 1.088
C10: H8 1.085, C12 1.501, C31 1.337
C11: H9 1.084, C19 1.339, C31 1.453
C12: C10 1.501, H15 1.091, O18 1.411, H29 1.096
C14: C1 1.543, H2 1.088, C6 1.544, H28 1.090
O18: C12 1.411, C20 1.428
C19: C11 1.339, H26 1.079, H30 1.083
C20: C4 1.510, H13 1.098, O18 1.428, C23 1.498
C22: H3 1.083, C23 1.332, H27 1.080
C23: H17 1.086, C20 1.498, C22 1.332
C31: C10 1.337, C11 1.453, H21 1.084

Double bonds: C10=C31, C11=C19, C22=C23

SMILES: C=C/C=C/CO[C@H](C=C)C1CCC1

Atoms in the order of the SMILES: C19, C11, C31, C10, C12, O18, C20, C23, C22, C4, C6, C14, C1


19
C6H11NS
C -0.221 -2.577 0.245
C -0.111 0.884 -0.310
H 0.696 0.659 -1.009
H -1.557 -0.213 -1.481
C -0.685 -1.511 -0.077
H 0.831 -4.345 -0.218
H 1.021 -3.789 1.444
C -1.196 -0.194 -0.452
C 0.315 -3.882 0.622
H -0.260 1.224 1.682
H -2.043 0.070 0.186
H 0.863 0.104 1.285
N 0.470 0.999 1.015
H 1.058 3.466 0.214
H -0.485 -4.549 0.937
C 0.596 3.501 -0.768
H 1.309 3.188 -1.528
H 0.263 4.513 -0.986
S -0.866 2.452 -0.800

Bonds of each atom but hydrogen, with their lengths:
C1: C5 1.206, C9 1.460
C2: H3 1.091, C8 1.536, N13 1.451, S19 1.808
C5: C1 1.206, C8 1.462
C8: C2 1.536, H4 1.091, C5 1.462, H11 1.093
C9: C1 1.460, H6 1.089, H7 1.088, H15 1.088
N13: C2 1.451, H10 1.014, H12 1.014
C16: H14 1.086, H17 1.088, H18 1.087, S19 1.800
S19: C2 1.808, C16 1.800

Triple bond: C1#C5

SMILES: CC#CC[C@H](N)SC

Atoms in the order of the SMILES: C9, C1, C5, C8, C2, N13, S19, C16


19
C6H10N2O
H 2.405 0.572 -0.762
H -2.362 -0.617 0.371
C 0.991 -0.868 -0.569
C -0.532 -0.997 -0.639
H -0.748 -2.063 -0.587
C -1.327 1.227 0.329
H -0.494 1.674 2.212
H -0.927 3.126 1.151
C -0.891 2.054 1.279
C -1.330 -0.267 0.445
N 1.415 0.461 -0.940
O 1.608 -1.788 -1.440
H -0.968 -0.561 1.432
H -0.822 -0.647 -1.632
H 0.914 1.168 -0.416
H -1.716 1.640 -0.597
N 1.778 -1.476 1.883
C 1.455 -1.253 0.795
H 1.552 -1.385 -2.314

Bonds of each atom but hydrogen, with their lengths:
C3: C4 1.530, N11 1.443, O12 1.409, C18 1.491
C4: C3 1.530, H5 1.089, C10 1.531, H14 1.092
C6: C9 1.333, C10 1.498, H16 1.086
C9: C6 1.333, H7 1.083, H8 1.080
C10: H2 1.092, C4 1.531, C6 1.498, H13 1.092
N11: H1 1.012, C3 1.443, H15 1.013
O12: C3 1.409, H19 0.964
N17: C18 1.157
C18: C3 1.491, N17 1.157

Double bond: C6=C9
Triple bond: N17#C18

SMILES: C=CCC[C@](N)(O)C#N

Atoms in the order of the SMILES: C9, C6, C10, C4, C3, N11, O12, C18, N17


28
C10H15NOSi
H -2.536 -0.917 -4.172
O -0.095 -0.483 -1.370
H 4.534 -0.514 3.816
H 2.207 -0.872 -0.301
H -2.820 -0.863 0.142
C -2.821 -1.245 -0.880
H -0.836 -0.459 -4.282
Si -1.644 -0.300 -1.964
C 1.337 1.008 2.468
C 3.620 -0.090 3.419
N 2.988 0.783 4.207
H -2.556 -2.302 -0.842
H -1.282 -2.048 -3.657
H -3.085 1.661 -2.363
H -3.842 -1.167 -1.258
C 1.864 1.312 3.714
C -2.079 1.508 -1.972
H 1.359 2.027 4.351
H -0.460 0.425 0.461
C -1.567 -0.996 -3.677
H 3.735 -1.184 1.580
H 0.437 1.508 2.141
C 3.172 -0.465 2.160
C 0.289 -0.088 -0.137
H -1.385 2.072 -2.596
H -2.050 1.934 -0.968
C 1.520 -0.323 0.330
C 1.993 0.081 1.651

Bonds of each atom but hydrogen, with their lengths:
O2: Si8 1.669, C24 1.350
C6: H5 1.091, Si8 1.858, H12 1.090, H15 1.092
Si8: O2 1.669, C6 1.858, C17 1.860, C20 1.851
C9: C16 1.387, H22 1.080, C28 1.399
C10: H3 1.083, N11 1.335, C23 1.388
N11: C10 1.335, C16 1.337
C16: C9 1.387, N11 1.337, H18 1.083
C17: Si8 1.860, H14 1.090, H25 1.090, H26 1.091
C20: H1 1.091, H7 1.090, Si8 1.851, H13 1.090
C23: C10 1.388, H21 1.082, C28 1.395
C24: O2 1.350, H19 1.087, C27 1.337
C27: H4 1.082, C24 1.337, C28 1.460
C28: C9 1.399, C23 1.395, C27 1.460

Double bond: C24=C27
Aromatic bonds: C9:C16, C9:C28, C10:N11, C10:C23, N11:C16, C23:C28

SMILES: C[Si](C)(C)O/C=C/c1ccncc1

Atoms in the order of the SMILES: C6, Si8, C20, C17, O2, C24, C27, C28, C9, C16, N11, C10, C23